## Bonds broken and formed (computed, gas phase, 298.15 K, bond dissociation enthalpies in kJ/mol, machine-learned potential, ±2 kJ/mol)

CC(=O)CCC(C)C#N + OO -> O + CC(=O)CCC(C#N)CO; broken H-C in CC(=O)CCC(C)C#N 431.5, O-O in OO 209.5; formed H-O in O 496.4, C-O in CC(=O)CCC(C#N)CO 407.7; ΔH 641.0 - 904.1 = -263.1 kJ/mol

CC(=O)NCC(C#N)C(C)(C)C + N -> CN + CC(=O)NCC(C#N)C(C)C; broken C-C in CC(=O)NCC(C#N)C(C)(C)C 365.3, N-H in N 448.6; formed C-N in CN 352.4, C-H in CC(=O)NCC(C#N)C(C)C 407.6; ΔH 813.9 - 760.0 = 53.9 kJ/mol